Computed heats of reaction (gas phase, 298.15 K, from a machine-learned potential, ±0.7 kcal/mol)

| reaction | heat of reaction (kcal/mol) |
| --- | --- |
| CC(=O)ON1CCN(N)CC1 + ClCl (chlorine) → NN1CCN(OC(=O)CCl)CC1 + Cl (hydrogen chloride) | -17.4 |
| CP(C)c1csc(N)c1 + O[N+](=O)[O-] (nitric acid) → CP(C)c1csc(N)c1[N+](=O)[O-] + O (water) | -34.3 |